# Calculated reaction energies (isolated molecules, 298.15 K, ±0.7 kcal/mol)

reaction,ΔH (kcal/mol),Gibbs energy of reaction (kcal/mol)
CSc1nc(C(C)=O)co1 + OO = CC(=O)c1coc(S(C)=O)n1 + O,-42.5,-41.1
CSc1nc(C(C)=O)co1 + C#N = CSc1nc(C(C)(O)C#N)co1,-8.0,3.7